Calculated positions (Å), relaxed molecules. Atoms in the order of the SMILES, hydrogens last

atom,x (Å),y (Å),z (Å)
C1,-0.537,-3.967,0.053
C2,-0.710,-2.752,-0.463
C3,-0.433,-1.487,0.296
S4,1.012,-0.705,-0.516
C5,1.152,0.749,0.456
C6,2.291,1.431,0.629
C7,3.614,1.080,0.026
C8,3.903,1.937,-1.204
O9,2.961,1.723,-2.237
C10,-1.639,-0.580,0.336
C11,-2.267,-0.321,1.551
C12,-3.396,0.493,1.608
C13,-3.908,1.052,0.444
C14,-3.282,0.799,-0.775
C15,-2.155,-0.009,-0.828
H16,-0.754,-4.855,-0.521
H17,-0.174,-4.099,1.063
H18,-1.071,-2.632,-1.478
H19,-0.141,-1.740,1.315
H20,0.226,1.099,0.898
H21,2.236,2.344,1.212
H22,4.410,1.241,0.757
H23,3.627,0.029,-0.267
H24,3.934,2.994,-0.919
H25,4.873,1.673,-1.620
H26,2.083,1.830,-1.858
H27,-1.872,-0.758,2.459
H28,-3.870,0.688,2.558
H29,-4.781,1.687,0.484
H30,-3.672,1.236,-1.684
H31,-1.658,-0.184,-1.773

Bonds of each atom but hydrogen, with their lengths:
C1: C2 1.331, H16 1.079, H17 1.081
C2: C1 1.331, C3 1.501, H18 1.084
C3: C2 1.501, S4 1.833, C10 1.510, H19 1.090
S4: C3 1.833, C5 1.755
C5: S4 1.755, C6 1.339, H20 1.084
C6: C5 1.339, C7 1.496, H21 1.085
C7: C6 1.496, C8 1.527, H22 1.093, H23 1.091
C8: C7 1.527, O9 1.414, H24 1.095, H25 1.088
O9: C8 1.414, H26 0.962
C10: C3 1.510, C11 1.392, C15 1.395
C11: C10 1.392, C12 1.393, H27 1.082
C12: C11 1.393, C13 1.389, H28 1.079
C13: C12 1.389, C14 1.394, H29 1.080
C14: C13 1.394, C15 1.388, H30 1.081
C15: C10 1.395, C14 1.388, H31 1.082

Double bonds: C1=C2, C5=C6
Aromatic bonds: C10:C11, C10:C15, C11:C12, C12:C13, C13:C14, C14:C15

SMILES: C=C[C@@H](S/C=C\CCO)c1ccccc1

atom,x (Å),y (Å),z (Å)
O1,-0.528,0.934,-3.006
C2,-0.504,1.392,-1.901
C3,-0.859,2.812,-1.553
C4,-1.471,3.505,-2.742
F5,-2.725,3.032,-2.952
F6,-1.588,4.830,-2.463
O7,-0.115,0.564,-0.885
N8,-0.033,1.211,0.366
C9,0.281,0.396,1.303
C10,0.552,-1.042,1.349
C11,0.531,-1.922,0.257
C12,0.801,-3.270,0.440
C13,1.090,-3.734,1.711
F14,1.349,-5.036,1.880
C15,1.121,-2.900,2.813
C16,0.851,-1.555,2.619
H17,-1.551,2.849,-0.716
H18,0.042,3.339,-1.243
H19,-0.906,3.392,-3.664
H20,0.347,0.913,2.254
H21,0.306,-1.560,-0.731
H22,0.791,-3.961,-0.390
H23,1.348,-3.301,3.789
H24,0.871,-0.885,3.469

Bonds of each atom but hydrogen, with their lengths:
O1: C2 1.196
C2: O1 1.196, C3 1.505, O7 1.367
C3: C2 1.505, C4 1.506, H17 1.087, H18 1.089
C4: C3 1.506, F5 1.357, F6 1.359, H19 1.087
F5: C4 1.357
F6: C4 1.359
O7: C2 1.367, N8 1.411
N8: O7 1.411, C9 1.281
C9: N8 1.281, C10 1.464, H20 1.084
C10: C9 1.464, C11 1.403, C16 1.402
C11: C10 1.403, C12 1.387, H21 1.076
C12: C11 1.387, C13 1.384, H22 1.080
C13: C12 1.384, F14 1.338, C15 1.382
F14: C13 1.338
C15: C13 1.382, C16 1.385, H23 1.079
C16: C10 1.402, C15 1.385, H24 1.082

Double bonds: O1=C2, N8=C9
Aromatic bonds: C10:C11, C10:C16, C11:C12, C12:C13, C13:C15, C15:C16

SMILES: O=C(CC(F)F)O/N=C\c1ccc(F)cc1